Computed proton affinities of c1ccc(CC2NC2Oc2ccccc2)cc1 (gas phase, 298.15 K, machine-learned potential, ±0.6 kcal/mol):

ion formed	atom	proton affinity (kcal/mol)
c1ccc(CC2[NH2+]C2Oc2ccccc2)cc1	N	226.9
c1ccc(CC2NC2[OH+]c2ccccc2)cc1	O	194.2